**Computed geometry of C=C[C@@H](N/C=C\[C@@H]1CO1)[S@@](C)=O, C8H13NO2S (isolated molecules, Å, at the energy minimum)**

25
C8H13NO2S
C 2.199 -2.139 0.394
C 2.276 -0.926 -0.149
C 1.090 -0.118 -0.573
N -0.156 -0.771 -0.375
C -1.245 -0.438 -1.171
C -2.535 -0.492 -0.815
C -3.052 -0.704 0.553
C -2.728 0.233 1.638
O -2.112 -1.064 1.584
S 1.064 1.484 0.393
C 2.480 2.263 -0.399
O -0.134 2.216 -0.088
H 3.093 -2.666 0.694
H 1.249 -2.635 0.531
H 3.245 -0.466 -0.293
H 1.169 0.200 -1.616
H -0.408 -0.979 0.584
H -0.984 -0.172 -2.187
H -3.274 -0.298 -1.578
H -3.990 -1.242 0.633
H -3.415 0.363 2.464
H -2.066 1.059 1.406
H 2.501 3.289 -0.041
H 3.398 1.754 -0.113
H 2.335 2.250 -1.478

Rotational constants (GHz): 1.174, 0.579, 0.475